Bond dissociation enthalpies (calculated, isolated molecules, 298.15 K, from a machine-learned potential, ±0.5 kcal/mol):

**COC(=O)CC(O)CN**

bond	radicals formed	bond dissociation enthalpy (kcal/mol)
C-O	[CH3] (methyl radical) + NCC(O)CC([O])=O	89.1
C-O	C[O] (methoxy radical) + NCC(O)C[C]=O	101.4
C-C	CO[C]=O + [CH2]C(O)CN	95.6
C-C	[CH2]C(=O)OC + NC[CH]O	83.3
C-O	COC(=O)C[CH]CN + [OH] (hydroxyl radical)	99.5
C-C	COC(=O)C[CH]O + [CH2]N	80.7
C-N	[CH2]C(O)CC(=O)OC + [NH2] (amino radical)	88.0
C-H	[CH2]OC(=O)CC(O)CN + [H] (hydrogen atom)	100.1
C-H	COC(=O)[CH]C(O)CN + [H] (hydrogen atom)	95.9
C-H	COC(=O)C[C](O)CN + [H] (hydrogen atom)	94.1
O-H	COC(=O)CC([O])CN + [H] (hydrogen atom)	108.9
C-H	COC(=O)CC(O)[CH]N + [H] (hydrogen atom)	92.3
N-H	COC(=O)CC(O)C[NH] + [H] (hydrogen atom)	100.9

**COCC(CCO)Cc1ccccc1**

bond	radicals formed	bond dissociation enthalpy (kcal/mol)
C-O	[CH3] (methyl radical) + [O]CC(CCO)Cc1ccccc1	84.2
C-O	C[O] (methoxy radical) + [CH2]C(CCO)Cc1ccccc1	87.3
C-C	[CH2]OC + OCC[CH]Cc1ccccc1	85.8
C-C	COC[CH]Cc1ccccc1 + [CH2]CO	89.9
C-C	[CH2]C(COC)Cc1ccccc1 + [CH2]O	86.9
C-O	[CH2]CC(COC)Cc1ccccc1 + [OH] (hydroxyl radical)	94.0
C-C	COC[CH]CCO + [CH2]c1ccccc1 (benzyl radical)	75.0
C-C	[CH2]C(CCO)COC + [c]1ccccc1 (phenyl radical)	102.3
C-H	[CH2]OCC(CCO)Cc1ccccc1 + [H] (hydrogen atom)	96.0
C-H	CO[CH]C(CCO)Cc1ccccc1 + [H] (hydrogen atom)	96.4
C-H	COC[C](CCO)Cc1ccccc1 + [H] (hydrogen atom)	94.6
C-H	COCC([CH]CO)Cc1ccccc1 + [H] (hydrogen atom)	98.7
C-H	COCC(C[CH]O)Cc1ccccc1 + [H] (hydrogen atom)	92.4
O-H	COCC(CC[O])Cc1ccccc1 + [H] (hydrogen atom)	105.0
C-H	COCC([CH]c1ccccc1)CCO + [H] (hydrogen atom)	89.0
C-H	COCC(CCO)Cc1[c]cccc1 + [H] (hydrogen atom)	112.1
C-H	COCC(CCO)Cc1c[c]ccc1 + [H] (hydrogen atom)	111.1
C-H	COCC(CCO)Cc1cc[c]cc1 + [H] (hydrogen atom)	112.2

**CN(C)CNC(=O)C(N)C1CC1**

bond	radicals formed	bond dissociation enthalpy (kcal/mol)
C-N	[CH3] (methyl radical) + C[N]CNC(=O)C(N)C1CC1	78.3
C-N	C[N]C + [CH2]NC(=O)C(N)C1CC1	73.6
C-N	[CH2]N(C)C + [NH]C(=O)C(N)C1CC1	91.2
C-N	CN(C)C[NH] + NC([C]=O)C1CC1	97.8
C-C	CN(C)CN[C]=O + N[CH]C1CC1	80.0
C-N	CN(C)CNC(=O)[CH]C1CC1 + [NH2] (amino radical)	78.8
C-C	CN(C)CNC(=O)[CH]N + [CH]1CC1	81.7
C-H	[CH2]N(C)CNC(=O)C(N)C1CC1 + [H] (hydrogen atom)	91.7
C-H	CN(C)[CH]NC(=O)C(N)C1CC1 + [H] (hydrogen atom)	92.1
N-H	CN(C)C[N]C(=O)C(N)C1CC1 + [H] (hydrogen atom)	109.2
C-H	CN(C)CNC(=O)[C](N)C1CC1 + [H] (hydrogen atom)	80.2
N-H	CN(C)CNC(=O)C([NH])C1CC1 + [H] (hydrogen atom)	100.1
C-H	CN(C)CNC(=O)C(N)[C]1CC1 + [H] (hydrogen atom)	107.0
C-H	CN(C)CNC(=O)C(N)C1[CH]C1 + [H] (hydrogen atom)	107.4

**Cc1ccc(C=CO)cc1**

bond	radicals formed	bond dissociation enthalpy (kcal/mol)
C-C	[CH3] (methyl radical) + OC=Cc1cc[c]cc1	103.5
C-C	Cc1cc[c]cc1 + [CH]=CO	118.0
C-O	[CH]=Cc1ccc(C)cc1 + [OH] (hydroxyl radical)	109.3
C-H	[CH2]c1ccc(C=CO)cc1 + [H] (hydrogen atom)	88.9
C-H	Cc1[c]cc(C=CO)cc1 + [H] (hydrogen atom)	112.5
C-H	Cc1c[c]c(C=CO)cc1 + [H] (hydrogen atom)	108.6
C-H	Cc1ccc([C]=CO)cc1 + [H] (hydrogen atom)	106.2
C-H	Cc1ccc(C=[C]O)cc1 + [H] (hydrogen atom)	109.8
O-H	Cc1ccc(C=C[O])cc1 + [H] (hydrogen atom)	76.6